Relaxed molecules: computed positions (Å); atoms in the order of the SMILES, hydrogens last

CC(=O)O[C@@H]1CC[C@H](Cl)C1

Angles: C1–C2–O3 126°, C1–C2–O4 111°, O3–C2–O4 124°, C2–O4–C5 115°, O4–C5–C6 112°, O4–C5–C10 108°, C6–C5–C10 106°, C5–C6–C7 105°, C6–C7–C8 104°, C7–C8–Cl9 110°, C7–C8–C10 103°, Cl9–C8–C10 111°, C5–C10–C8 106°

C8 [C@H]: H19, Cl9, C10 anticlockwise seen from C7

atom x y z
C1 -2.553 -0.661 -2.138
C2 -1.109 -0.379 -1.852
O3 -0.187 -0.639 -2.583
O4 -0.963 0.219 -0.657
C5 0.394 0.535 -0.294
C6 1.187 -0.721 0.109
C7 1.804 -0.384 1.469
C8 0.785 0.545 2.110
Cl9 -0.606 -0.408 2.739
C10 0.347 1.429 0.950
H11 -2.636 -1.220 -3.062
H12 -2.988 -1.222 -1.313
H13 -3.097 0.279 -2.221
H14 0.848 1.041 -1.142
H15 0.484 -1.548 0.214
H16 1.921 -1.000 -0.640
H17 2.023 -1.257 2.078
H18 2.729 0.182 1.338
H19 1.164 1.100 2.962
H20 -0.631 1.880 1.090
H21 1.083 2.229 0.846

N#CC/C=N/OC(=O)CBr

Angles: N1–C2–C3 179°, C2–C3–C4 111°, C3–C4–N5 117°, C4–N5–O6 109°, N5–O6–C7 112°, O6–C7–O8 126°, O6–C7–C9 109°, O8–C7–C9 125°, C7–C9–Br10 109°

C4=N5 E: C3 and O6 on opposite sides

atom x y z
N1 2.520 -1.522 -3.522
C2 1.925 -0.665 -3.026
C3 1.187 0.415 -2.369
C4 0.920 0.094 -0.930
N5 -0.282 0.185 -0.528
O6 -0.328 -0.142 0.844
C7 -1.564 0.083 1.388
O8 -2.519 0.488 0.803
C9 -1.520 -0.270 2.849
Br10 -0.582 1.121 3.822
H11 1.780 1.327 -2.441
H12 0.241 0.581 -2.881
H13 1.734 -0.193 -0.272
H14 -2.529 -0.309 3.235
H15 -0.982 -1.194 3.026

C#CCNC(=O)NB(O)O

Angles: C1–C2–C3 179°, C2–C3–N4 113°, C3–N4–C5 120°, N4–C5–O6 124°, N4–C5–N7 116°, O6–C5–N7 120°, C5–N7–B8 132°, N7–B8–O9 123°, N7–B8–O10 120°, O9–B8–O10 118°

atom x y z
C1 -2.219 2.632 1.282
C2 -2.185 1.510 0.844
C3 -2.125 0.155 0.288
N4 -0.801 -0.207 -0.166
C5 -0.027 -1.025 0.592
O6 -0.426 -1.624 1.573
N7 1.295 -1.180 0.161
B8 2.035 -0.567 -0.894
O9 3.349 -0.856 -1.134
O10 1.427 0.349 -1.708
H11 -2.249 3.615 1.681
H12 -2.410 -0.570 1.048
H13 -2.829 0.074 -0.540
H14 -0.358 0.343 -0.882
H15 1.754 -1.838 0.770
H16 3.740 -1.503 -0.548
H17 2.031 0.693 -2.368

C=C(CO/C=C\C)P(C)C

Angles: C1–C2–C3 119°, C1–C2–P8 124°, C3–C2–P8 116°, C2–C3–O4 113°, C3–O4–C5 114°, O4–C5–C6 122°, C5–C6–C7 125°, C2–P8–C9 102°, C2–P8–C10 102°, C9–P8–C10 99°

C5=C6 Z: O4 and C7 on the same side

atom x y z
C1 -1.045 -0.198 2.396
C2 0.018 0.077 1.631
C3 0.280 1.505 1.221
O4 0.308 1.683 -0.193
C5 -0.909 1.540 -0.794
C6 -1.041 1.469 -2.118
C7 0.093 1.502 -3.091
P8 1.309 -1.140 1.195
C9 1.053 -1.322 -0.617
C10 0.536 -2.708 1.745
H11 -1.723 0.592 2.701
H12 -1.264 -1.193 2.756
H13 1.264 1.824 1.562
H14 -0.475 2.162 1.661
H15 -1.762 1.503 -0.126
H16 -2.050 1.388 -2.497
H17 0.125 0.587 -3.683
H18 -0.016 2.333 -3.790
H19 1.045 1.615 -2.578
H20 1.379 -0.420 -1.127
H21 0.011 -1.516 -0.867
H22 1.669 -2.156 -0.957
H23 1.155 -3.526 1.378
H24 -0.475 -2.832 1.355
H25 0.517 -2.765 2.833